Enthalpies of isomers (computed, gas phase, 298.15 K):

C8H14BNO3 (±0.2 kcal/mol)

isomer: ΔH relative to the lowest isomer listed (kcal/mol)
- C#C[C@H]1CC[C@H](O)NC[C@H]1B(O)O: 3.8
- C#C[C@H]1CC[C@@H](O)NC[C@H]1B(O)O: 2.3
- C#C[C@H]1CC[C@H](O)NC[C@@H]1B(O)O: 2.1
- C#C[C@H]1CC[C@@H](O)NC[C@@H]1B(O)O: 0.0

C11H15NO2 (±0.6 kcal/mol)

- C/N=C(\Cc1ccc(OC)cc1)OC: 33.5
- COCCOC(=N)Cc1ccccc1: 28.0
- CC(=O)C[C@@H]1C=C[C@H](NC(C)=O)C=C1: 16.1
- COCN(C=O)Cc1ccc(C)cc1: 14.6
- COCCC(=O)NCc1ccccc1: 10.5
- OC[C@H]1Cc2cccnc2C[C@@H]1CO: 8.9
- Nc1ccc(CC(=O)CCCO)cc1: 8.1
- C[C@H](COc1ccccc1)CC(N)=O: 0.0

C7H12ClNS (±0.2 kcal/mol)

- Cl[C@]12CCCC[C@@H]1SCN2: 1.7
- Cl[C@]12CCCC[C@H]1SCN2: 0.0

C10H13NO2 (±0.2 kcal/mol)

- COC[C@H]1N[C@H]1Oc1ccccc1: 0.9
- COC[C@H]1N[C@@H]1Oc1ccccc1: 0.0